Distorted molecules: calculated positions (bohr) and forces (hartree/bohr, ±0.00018); atoms in the order of the SMILES, hydrogens last

# C=C[C@@H](CO)C[C@H](C#CC)C=C

Energy above the relaxed shape: 0.0055 hartree

atom x y z Fx Fy Fz
C1 0.912 -5.190 -4.106 -0.0002 0.0002 -0.0001
C2 2.078 -2.970 -3.846 -0.0001 -0.0005 0.0001
C3 1.185 -0.757 -2.306 -0.0003 -0.0001 -0.0003
C4 0.545 1.409 -4.116 0.0003 -0.0003 0.0000
O5 -1.630 0.898 -5.590 -0.0001 0.0009 0.0004
C6 -1.006 -1.404 -0.553 0.0003 0.0006 0.0002
C7 -1.932 0.829 1.065 -0.0003 -0.0003 0.0002
C8 0.137 1.948 2.521 0.0001 0.0002 -0.0002
C9 1.881 2.831 3.696 -0.0003 -0.0002 -0.0013
C10 3.987 3.902 5.124 0.0070 0.0139 -0.0669
C11 -4.105 -0.028 2.695 0.0000 0.0002 0.0005
C12 -4.199 0.080 5.206 -0.0002 -0.0002 -0.0009
H13 -0.822 -5.628 -3.119 0.0002 0.0000 -0.0001
H14 1.694 -6.647 -5.304 0.0000 0.0001 0.0001
H15 3.819 -2.657 -4.887 0.0001 0.0001 -0.0001
H16 2.773 -0.100 -1.156 0.0002 0.0001 0.0001
H17 2.181 1.790 -5.324 -0.0002 0.0001 0.0000
H18 0.135 3.128 -3.066 0.0000 0.0002 0.0000
H19 -1.365 -0.695 -6.418 0.0001 -0.0007 -0.0003
H20 -2.612 -2.073 -1.659 -0.0002 -0.0001 -0.0002
H21 -0.437 -2.931 0.710 0.0000 -0.0003 0.0001
H22 -2.672 2.271 -0.221 0.0001 -0.0001 0.0000
H23 3.804 3.529 6.970 -0.0072 -0.0145 0.0710
H24 4.065 5.943 4.887 0.0002 0.0003 -0.0014
H25 5.776 3.114 4.487 0.0003 0.0003 -0.0014
H26 -5.688 -0.809 1.652 0.0001 0.0001 0.0001
H27 -5.834 -0.602 6.219 -0.0001 0.0000 0.0002
H28 -2.649 0.855 6.288 0.0002 0.0001 0.0001

# C=C[C@@H](F)O/C=C\CC(=O)O

Energy above the relaxed shape: 0.2845 hartree

atom x y z Fx Fy Fz
C1 1.023 6.862 2.657 -0.0532 -0.0231 0.0278
C2 1.188 4.192 3.192 0.0148 0.2153 -0.3818
C3 2.486 2.872 1.068 0.0435 -0.0825 0.0349
F4 5.245 1.883 2.047 -0.0446 0.0403 -0.0191
O5 1.419 0.193 1.156 0.0136 0.0608 -0.0802
C6 1.856 -0.866 -1.330 0.0199 -0.0005 0.0424
C7 0.754 -2.916 -2.113 -0.1089 0.0122 0.1189
C8 -1.848 -3.976 -0.329 0.0291 0.1253 -0.1713
C9 -3.841 -4.837 -2.365 0.1637 0.0182 0.0828
O10 -3.185 -5.537 -4.402 -0.0442 -0.0042 -0.0215
O11 -5.719 -5.010 -0.861 -0.0451 0.0073 0.0120
H12 1.106 7.696 0.576 0.0011 -0.0203 0.0517
H13 -0.042 8.131 4.326 0.0372 -0.0305 -0.0514
H14 1.344 3.695 4.687 0.0199 -0.1223 0.3311
H15 3.084 3.974 -0.821 -0.0257 -0.0349 0.0436
H16 3.607 -0.569 -2.304 0.0112 0.0260 0.0056
H17 1.458 -3.740 -3.604 0.0250 -0.0497 -0.0799
H18 -2.444 -2.275 0.587 -0.0067 0.0067 0.0067
H19 -1.051 -5.073 0.846 0.0420 -0.0985 0.0840
H20 -6.700 -5.774 -2.023 -0.0924 -0.0454 -0.0364

# C=C(C)CC(CO)(OC)OC

Energy above the relaxed shape: 0.0486 hartree

atom x y z Fx Fy Fz
C1 -5.054 1.324 -2.610 -0.0007 0.0011 -0.0005
C2 -3.584 -0.316 -1.382 0.0003 0.0016 0.0029
C3 -4.607 -1.994 0.661 0.0009 -0.0006 0.0009
C4 -0.832 -0.585 -2.070 -0.0077 0.0171 -0.0296
C5 1.024 0.745 -0.454 0.0174 -0.1271 0.0955
C6 0.291 3.029 0.825 -0.0050 0.0517 -0.0116
O7 2.276 4.309 2.065 -0.0012 -0.0025 -0.0028
O8 3.474 0.710 -1.103 0.0186 0.0302 -0.0227
C9 4.598 -1.490 -2.140 -0.0034 -0.0059 -0.0026
O10 1.040 -1.461 1.841 -0.0058 0.0178 -0.0126
C11 2.530 -0.917 4.011 -0.0080 0.0005 -0.0140
H12 -7.038 1.517 -2.152 0.0006 -0.0002 0.0000
H13 -4.315 2.508 -4.103 -0.0001 0.0000 -0.0003
H14 -4.288 -3.977 0.188 0.0001 0.0005 0.0002
H15 -6.624 -1.690 0.915 -0.0004 0.0000 -0.0008
H16 -3.642 -1.663 2.449 0.0009 -0.0001 -0.0010
H17 -0.405 -2.577 -2.402 0.0070 0.0046 0.0065
H18 -0.456 0.458 -3.806 -0.0106 -0.0051 -0.0154
H19 -1.280 2.882 2.145 0.0025 -0.0090 -0.0046
H20 -0.360 4.097 -0.818 -0.0081 0.0193 0.0028
H21 3.762 4.011 1.062 0.0016 0.0006 0.0017
H22 3.716 -2.017 -3.926 0.0003 0.0007 0.0004
H23 6.569 -1.027 -2.478 -0.0015 0.0021 0.0005
H24 4.478 -3.073 -0.827 -0.0023 0.0027 0.0006
H25 4.474 -0.480 3.489 0.0032 0.0005 0.0013
H26 2.490 -2.620 5.155 0.0012 -0.0013 0.0022
H27 1.765 0.663 5.082 0.0006 0.0009 0.0029

# CC[C@@H]1CC[C@@H](c2ccc(C)cc2)C1

Energy above the relaxed shape: 0.2491 hartree

atom x y z Fx Fy Fz
C1 -6.280 0.428 -4.933 -0.0679 -0.2507 0.0586
C2 -3.981 -1.425 -5.558 -0.0942 -0.0332 -0.0167
C3 -1.839 -1.017 -3.969 0.0428 0.0300 0.0009
C4 0.459 -2.622 -4.786 0.0494 0.0422 -0.0185
C5 2.342 -2.239 -2.595 -0.1617 0.1749 -0.0214
C6 0.660 -2.291 -0.241 -0.0555 -0.0191 0.0122
C7 1.339 -0.610 1.938 -0.0183 0.0572 -0.1112
C8 1.189 2.214 1.481 0.0635 -0.0775 0.1388
C9 2.207 3.644 3.561 -0.0238 0.0655 -0.0683
C10 3.351 2.988 5.801 -0.0735 -0.1437 -0.0629
C11 4.088 4.689 7.719 0.0723 -0.1302 0.0525
C12 3.103 0.240 5.933 0.0429 -0.0107 0.0331
C13 2.403 -1.715 3.846 0.0352 0.1963 0.1077
C14 -2.231 -1.617 -1.130 0.0857 0.0337 -0.0368
H15 -8.044 -0.277 -5.973 0.0278 0.0195 0.0061
H16 -6.824 -0.131 -2.877 0.0088 0.0236 -0.0295
H17 -5.841 2.081 -5.150 0.0431 0.1854 -0.0238
H18 -3.782 -1.032 -7.537 0.0189 -0.0066 -0.0128
H19 -4.630 -3.559 -5.350 0.0067 0.0413 -0.0071
H20 -1.444 1.038 -4.331 0.0096 -0.0123 0.0151
H21 -0.184 -4.484 -4.888 -0.0067 -0.0360 -0.0031
H22 1.536 -2.135 -6.708 -0.0338 -0.0067 0.0377
H23 3.740 -3.169 -2.287 0.1668 -0.1283 0.0214
H24 3.192 -0.137 -2.712 -0.0217 -0.0407 -0.0021
H25 0.539 -4.345 0.471 0.0052 0.0282 -0.0086
H26 0.367 2.854 -0.090 -0.0285 0.0314 -0.0558
H27 2.162 5.746 3.439 -0.0072 -0.0108 -0.0138
H28 6.042 4.663 7.323 0.0301 0.0294 0.0094
H29 3.899 3.744 9.617 0.0022 0.0082 -0.0167
H30 3.145 6.201 7.786 -0.0629 0.1272 -0.0023
H31 3.892 -0.336 7.861 -0.0143 -0.0115 -0.0280
H32 2.420 -3.455 4.251 0.0052 -0.1327 0.0269
H33 -3.079 -0.100 -0.141 -0.0043 0.0141 0.0128
H34 -3.279 -3.190 -0.964 -0.0418 -0.0575 0.0063